Calculated conformers of COc1[nH]nc(C#C[C@@]2(B(O)O)CCCNC2)c1NC(C)=O (gas phase, atoms numbered as in the SMILES, hydrogens last, ±0.004 eV)

| conformer | shape | relative energy (eV) |
| --- | --- | --- |
| 1 | C1-O2-C3-N4 -176°; C8-C9-B10-O11 45°; C9-B10-O11-H27 4°; C9-B10-O12-H28 -9°; C6-C18-N19-C20 57°; C8 on C9 equatorial; B10 on C9 axial; hydrogen bond O11-H···O22 1.95 Å; hydrogen bond O12-H···N16 1.90 Å | 0.000 |
| 2 | C1-O2-C3-N4 -175°; C8-C9-B10-O11 44°; C9-B10-O11-H27 3°; C9-B10-O12-H28 -8°; C6-C18-N19-C20 56°; C8 on C9 equatorial; B10 on C9 axial; hydrogen bond O11-H···O22 1.95 Å; hydrogen bond O12-H···N16 1.89 Å | 0.000 |
| 3 | C1-O2-C3-N4 -176°; C8-C9-B10-O11 -117°; C9-B10-O11-H27 -179°; C9-B10-O12-H28 -2°; C6-C18-N19-C20 58°; C8 on C9 axial; B10 on C9 equatorial; hydrogen bond O12-H···O22 1.88 Å | 0.049 |
| 4 | C1-O2-C3-N4 -164°; C8-C9-B10-O11 122°; C9-B10-O11-H27 -179°; C9-B10-O12-H28 3°; C6-C18-N19-C20 90°; C8 on C9 equatorial; B10 on C9 axial | 0.197 |
| 5 | C1-O2-C3-N4 -171°; C8-C9-B10-O11 77°; C9-B10-O11-H27 -177°; C9-B10-O12-H28 176°; C6-C18-N19-C20 66°; C8 on C9 equatorial; B10 on C9 axial | 0.391 |